Conformers, calculated (gas phase, atoms numbered as in the SMILES, hydrogens last, ±0.1 kcal/mol)

CC[C@]12C[C@H](NC)[C@@H](OCc3nc4ccccc4s3)[C@@H]1CCCN2

conformer: shape, ΔE (kcal/mol)
- 1: C1-C2-C3-C4 -79°; C4-C5-N6-C7 78°; C5-C8-O9-C10 -146°; C8-O9-C10-C11 75°; O9-C10-C11-N12 4°; C2 on C3 axial; C4 on C3 equatorial; C8 on C20 equatorial; hydrogen bond N6-H···N12 2.25 Å, 0.00
- 2: C1-C2-C3-C4 -70°; C4-C5-N6-C7 168°; C5-C8-O9-C10 -79°; C8-O9-C10-C11 -69°; O9-C10-C11-N12 146°; C2 on C3 axial; C4 on C3 equatorial; C8 on C20 equatorial, 0.14
- 3: C1-C2-C3-C4 -74°; C4-C5-N6-C7 70°; C5-C8-O9-C10 -70°; C8-O9-C10-C11 -167°; O9-C10-C11-N12 -161°; C2 on C3 axial; C4 on C3 equatorial; C8 on C20 equatorial, 0.81
- 4: C1-C2-C3-C4 -76°; C4-C5-N6-C7 171°; C5-C8-O9-C10 86°; C8-O9-C10-C11 -69°; O9-C10-C11-N12 106°; C2 on C3 axial; C4 on C3 equatorial; C8 on C20 equatorial, 1.77
- 5: C1-C2-C3-C4 -75°; C4-C5-N6-C7 171°; C5-C8-O9-C10 -172°; C8-O9-C10-C11 56°; O9-C10-C11-N12 44°; C2 on C3 axial; C4 on C3 equatorial; C8 on C20 equatorial, 2.56

CC[C@]12C[C@H](O)CS[C@H]1CC[C@H](O[C@@H]1CCNCN1)[C@@H](F)C2

- 1: C1-C2-C3-C4 67°; C4-C5-O6-H31 179°; C11-C12-O13-C14 57°; C12-O13-C14-C15 -179°, 0.00
- 2: C1-C2-C3-C4 -39°; C4-C5-O6-H31 57°; C11-C12-O13-C14 73°; C12-O13-C14-C15 -178°, 0.44
- 3: C1-C2-C3-C4 81°; C4-C5-O6-H31 -84°; C11-C12-O13-C14 -62°; C12-O13-C14-C15 -142°; C2 on C3 axial; C22 on C3 equatorial; O6 on C5 axial; C10 on C9 axial; O13 on C14 equatorial, 0.62
- 4: C1-C2-C3-C4 -179°; C4-C5-O6-H31 -57°; C11-C12-O13-C14 173°; C12-O13-C14-C15 -142°, 1.13
- 5: C1-C2-C3-C4 -166°; C4-C5-O6-H31 -83°; C11-C12-O13-C14 109°; C12-O13-C14-C15 -159°, 1.88